**Bond lengths and angles, computed (isolated molecules, atoms numbered as in the SMILES, hydrogens last)**

O=C1O[C@@H](Cl)C[C@@H]1Cc1ccccc1

| bond | length (Å) |
| --- | --- |
| O1=C2 | 1.192 |
| C2-O3 | 1.372 |
| O3-C4 | 1.407 |
| C4-Cl5 | 1.797 |
| C4-C6 | 1.519 |
| C6-C7 | 1.523 |
| C7-C8 | 1.531 |
| C8-C9 | 1.506 |
| C9:C10 | 1.396 |
| C10:C11 | 1.391 |
| C11:C12 | 1.391 |
| C12:C13 | 1.390 |
| C13:C14 | 1.391 |
| C7-C2 | 1.518 |
| C14:C9 | 1.395 |

| angle | value (degrees) |
| --- | --- |
| O1-C2-O3 | 121.7 |
| O1-C2-C7 | 129.0 |
| O3-C2-C7 | 109.3 |
| C2-O3-C4 | 110.0 |
| O3-C4-Cl5 | 109.5 |
| O3-C4-C6 | 106.0 |
| Cl5-C4-C6 | 110.9 |
| C4-C6-C7 | 101.7 |
| C6-C7-C8 | 117.7 |
| C6-C7-C2 | 102.1 |
| C8-C7-C2 | 112.8 |
| C7-C8-C9 | 113.8 |
| C8-C9-C10 | 120.9 |
| C8-C9-C14 | 120.4 |

C[Si](C)(C)[C@@H]1NCC[C@@H]2CO[C@@H]21

| bond | length (Å) |
| --- | --- |
| C1-Si2 | 1.866 |
| Si2-C3 | 1.868 |
| Si2-C4 | 1.867 |
| Si2-C5 | 1.900 |
| C5-N6 | 1.466 |
| N6-C7 | 1.459 |
| C7-C8 | 1.525 |
| C8-C9 | 1.529 |
| C9-C10 | 1.531 |
| C10-O11 | 1.446 |
| O11-C12 | 1.457 |
| C12-C5 | 1.511 |
| C12-C9 | 1.543 |

| angle | value (degrees) |
| --- | --- |
| C1-Si2-C3 | 110.7 |
| C1-Si2-C4 | 110.2 |
| C1-Si2-C5 | 107.8 |
| C3-Si2-C4 | 110.2 |
| C3-Si2-C5 | 108.5 |
| C4-Si2-C5 | 109.4 |
| Si2-C5-N6 | 110.0 |
| Si2-C5-C12 | 113.4 |
| N6-C5-C12 | 114.7 |
| C5-N6-C7 | 111.9 |
| N6-C7-C8 | 112.3 |
| C7-C8-C9 | 111.9 |
| C8-C9-C10 | 113.4 |
| C8-C9-C12 | 113.2 |